Enthalpies of homolysis, computed (gas phase, 298.15 K, ±1.9 kJ/mol):

CC(C)C1CSCS1:

bond: radicals formed; enthalpy of homolysis (kJ/mol)
C-C: [CH3] + C[CH]C1CSCS1; 360
C-C: C[CH]C + [CH]1CSCS1; 332
C-H: [CH2]C(C)C1CSCS1 + [H]; 424
C-H: C[C](C)C1CSCS1 + [H]; 400
C-H: CC(C)[C]1CSCS1 + [H]; 381
C-H: CC(C)C1[CH]SCS1 + [H]; 380
C-H: CC(C)C1CS[CH]S1 + [H]; 361

COC(=O)C1CSCS1:

C-O: [CH3] + [O]C(=O)C1CSCS1; 350
C-O: C[O] + O=[C]C1CSCS1; 418
C-C: CO[C]=O + [CH]1CSCS1; 347
C-H: [CH2]OC(=O)C1CSCS1 + [H]; 417
C-H: COC(=O)[C]1CSCS1 + [H]; 345
C-H: COC(=O)C1[CH]SCS1 + [H]; 380
C-H: COC(=O)C1CS[CH]S1 + [H]; 366

CP(C)C1CSCS1:

C-P: [CH3] + C[P]C1CSCS1; 311
C-P: C[P]C + [CH]1CSCS1; 271
C-H: [CH2]P(C)C1CSCS1 + [H]; 410
C-H: CP(C)[C]1CSCS1 + [H]; 366
C-H: CP(C)C1[CH]SCS1 + [H]; 374
C-H: CP(C)C1CS[CH]S1 + [H]; 363

CS(=O)C1CSCS1:

C-S: [CH3] + O=[S]C1CSCS1; 227
C-S: C[S]=O + [CH]1CSCS1; 194
C-H: [CH2]S(=O)C1CSCS1 + [H]; 421
C-H: CS(=O)[C]1CSCS1 + [H]; 383
C-H: CS(=O)C1[CH]SCS1 + [H]; 376
C-H: CS(=O)C1CS[CH]S1 + [H]; 364

NC(=O)C1CSCS1:

C-N: [NH2] + O=[C]C1CSCS1; 424
C-C: N[C]=O + [CH]1CSCS1; 334
N-H: [NH]C(=O)C1CSCS1 + [H]; 473
C-H: NC(=O)[C]1CSCS1 + [H]; 361
C-H: NC(=O)C1[CH]SCS1 + [H]; 391
C-H: NC(=O)C1CS[CH]S1 + [H]; 365

NC1CSCS1:

C-N: [NH2] + [CH]1CSCS1; 340
N-H: [NH]C1CSCS1 + [H]; 422
C-H: N[C]1CSCS1 + [H]; 380
C-H: NC1[CH]SCS1 + [H]; 390
C-H: NC1CS[CH]S1 + [H]; 363

O=CC1CSCS1:

C-C: [CH]=O + [CH]1CSCS1; 312
C-H: O=[C]C1CSCS1 + [H]; 378
C-H: O=C[C]1CSCS1 + [H]; 336
C-H: O=CC1[CH]SCS1 + [H]; 382
C-H: O=CC1CS[CH]S1 + [H]; 365

SC1CSCS1:

C-S: [SH] + [CH]1CSCS1; 275
S-H: [S]C1CSCS1 + [H]; 357
C-H: S[C]1CSCS1 + [H]; 370
C-H: SC1[CH]SCS1 + [H]; 379
C-H: SC1CS[CH]S1 + [H]; 362